# Reaction enthalpies from bond strengths (computed, gas phase, 298.15 K, bond dissociation enthalpies in kJ/mol, ±3 kJ/mol)

NC(C(=O)NCC1CO1)c1ccc(Cl)cc1 + ClCl (chlorine) → Cl (hydrogen chloride) + NC(C(=O)NCC1CO1)c1ccc(Cl)cc1Cl; broken H-C in NC(C(=O)NCC1CO1)c1ccc(Cl)cc1 475.8, Cl-Cl in ClCl (chlorine) 242.0; formed H-Cl in Cl (hydrogen chloride) 431.1, C-Cl in NC(C(=O)NCC1CO1)c1ccc(Cl)cc1Cl 398.6; ΔH 717.8 - 829.7 = -111.9 kJ/mol

NC(C(=O)NCC=O)C1CC1 + OO (hydrogen peroxide) → NC(C(=O)O)C1CC1 + O=CCNO; broken C-N in NC(C(=O)NCC=O)C1CC1 415.8, O-O in OO (hydrogen peroxide) 209.5; formed C-O in NC(C(=O)O)C1CC1 456.0, N-O in O=CCNO 259.9; ΔH 625.3 - 715.9 = -90.6 kJ/mol